Computed conformers of O=C(O)/C=C/C=C\C=C/c1ccco1 (isolated molecules, atoms numbered as in the SMILES, hydrogens last, from a machine-learned potential, ±0.4 kJ/mol)

conformer: shape, relative energy (kJ/mol)
1: O1-C2-O3-H15 0°; O1-C2-C4-C5 0°; C4-C5-C6-C7 -180°; C6-C7-C8-C9 -180°; C8-C9-C10-C11 180°, 0.00
2: O1-C2-O3-H15 0°; O1-C2-C4-C5 -180°; C4-C5-C6-C7 -180°; C6-C7-C8-C9 180°; C8-C9-C10-C11 180°, 1.72
3: O1-C2-O3-H15 0°; O1-C2-C4-C5 0°; C4-C5-C6-C7 179°; C6-C7-C8-C9 171°; C8-C9-C10-C11 -24°, 4.54
4: O1-C2-O3-H15 0°; O1-C2-C4-C5 178°; C4-C5-C6-C7 177°; C6-C7-C8-C9 171°; C8-C9-C10-C11 -24°, 6.22
5: O1-C2-O3-H15 0°; O1-C2-C4-C5 179°; C4-C5-C6-C7 -36°; C6-C7-C8-C9 173°; C8-C9-C10-C11 176°, 15.78